Bonds broken and formed, computed (isolated molecules, 298.15 K, bond dissociation enthalpies in kcal/mol, ±0.5 kcal/mol):

CCCCS(C)=O + chlorine (ClCl) → hydrogen chloride (Cl) + CS(=O)CCCCCl; broken H-C in CCCCS(C)=O 101.4, Cl-Cl in chlorine (ClCl) 57.8; formed H-Cl in hydrogen chloride (Cl) 103.0, C-Cl in CS(=O)CCCCCl 85.6; ΔH 159.2 - 188.6 = -29.4 kcal/mol

CCCCc1ccco1 + water (O) → 1-butanol (CCCCO) + furan (c1ccoc1); broken C-C in CCCCc1ccco1 112.1, O-H in water (O) 118.6; formed C-O in 1-butanol (CCCCO) 93.9, C-H in furan (c1ccoc1) 119.9; ΔH 230.7 - 213.8 = 16.9 kcal/mol

CCCCl + hydrogen chloride (Cl) → chlorine (ClCl) + propane (CCC); broken Cl-C in CCCCl 85.1, Cl-H in hydrogen chloride (Cl) 103.0; formed Cl-Cl in chlorine (ClCl) 57.8, C-H in propane (CCC) 101.4; ΔH 188.1 - 159.2 = 28.9 kcal/mol